# Conformers, computed (isolated molecules, atoms numbered as in the SMILES, hydrogens last, machine-learned potential, ±0.4 kJ/mol)

## NC(=O)c1nnc(S(=O)(=O)c2nncnc2C=O)nc1C(N)=O

conformer	shape	relative energy (kJ/mol)
1	H24-N1-C2-O3 -170°; N1-C2-C4-N5 -20°; N6-C7-S8-O9 48°; C7-S8-C11-N12 123°; N15-C16-C17-O18 -175°; hydrogen bond N22-H···O3 1.80 Å	0.00
2	H24-N1-C2-O3 6°; N1-C2-C4-N5 39°; N6-C7-S8-O9 -86°; C7-S8-C11-N12 -117°; N15-C16-C17-O18 159°	0.73
3	H24-N1-C2-O3 -7°; N1-C2-C4-N5 -41°; N6-C7-S8-O9 -93°; C7-S8-C11-N12 -115°; N15-C16-C17-O18 160°	3.27
4	H24-N1-C2-O3 166°; N1-C2-C4-N5 41°; N6-C7-S8-O9 174°; C7-S8-C11-N12 -19°; N15-C16-C17-O18 -159°	9.22

## NC(=O)c1nncc(C/C=C/C=C/n2cnc3ccccc32)n1

conformer	shape	relative energy (kJ/mol)
1	H24-N1-C2-O3 -1°; N1-C2-C4-N5 -2°; C7-C8-C9-C10 -82°; C8-C9-C10-C11 118°; C10-C11-C12-C13 -179°	0.00
2	H24-N1-C2-O3 -179°; N1-C2-C4-N5 -1°; C7-C8-C9-C10 -77°; C8-C9-C10-C11 118°; C10-C11-C12-C13 -178°	0.13
3	H24-N1-C2-O3 179°; N1-C2-C4-N5 1°; C7-C8-C9-C10 36°; C8-C9-C10-C11 -119°; C10-C11-C12-C13 179°	0.73
4	H24-N1-C2-O3 180°; N1-C2-C4-N5 1°; C7-C8-C9-C10 44°; C8-C9-C10-C11 -120°; C10-C11-C12-C13 179°	0.95
5	H24-N1-C2-O3 -178°; N1-C2-C4-N5 -2°; C7-C8-C9-C10 84°; C8-C9-C10-C11 108°; C10-C11-C12-C13 180°	1.62

## NC(=O)c1nncc(C/C=C\C=C\n2cnc3ccccc32)n1

conformer	shape	relative energy (kJ/mol)
1	H24-N1-C2-O3 0°; N1-C2-C4-N5 -3°; C7-C8-C9-C10 67°; C8-C9-C10-C11 78°; C10-C11-C12-C13 177°	0.00
2	H24-N1-C2-O3 0°; N1-C2-C4-N5 3°; C7-C8-C9-C10 -72°; C8-C9-C10-C11 -81°; C10-C11-C12-C13 -177°	0.00
3	H24-N1-C2-O3 178°; N1-C2-C4-N5 3°; C7-C8-C9-C10 111°; C8-C9-C10-C11 -118°; C10-C11-C12-C13 179°	17.29
4	H24-N1-C2-O3 0°; N1-C2-C4-N5 1°; C7-C8-C9-C10 109°; C8-C9-C10-C11 -125°; C10-C11-C12-C13 -179°	17.54

## NC(=O)c1nncc2c1CNCC2

conformer	shape	relative energy (kJ/mol)
1	H14-N1-C2-O3 -174°; N1-C2-C4-N5 -8°	0.00
2	H14-N1-C2-O3 4°; N1-C2-C4-N5 5°	2.67

## NC(=O)c1nncc2cnc(C=O)nc12

conformer	shape	relative energy (kJ/mol)
1	H16-N1-C2-O3 178°; N1-C2-C4-N5 1°; N10-C11-C12-O13 0°	0.00
2	H16-N1-C2-O3 -1°; N1-C2-C4-N5 179°; N10-C11-C12-O13 -179°; hydrogen bond N1-H···N14 1.96 Å	4.29
3	H16-N1-C2-O3 179°; N1-C2-C4-N5 1°; N10-C11-C12-O13 179°	8.70
4	H16-N1-C2-O3 -179°; N1-C2-C4-N5 179°; N10-C11-C12-O13 -1°; hydrogen bond N1-H···N14 1.97 Å	9.50

## NC(=O)c1nnccc1O[C@H](B(O)O)c1ccccc1N

conformer	shape	relative energy (kJ/mol)
1	H22-N1-C2-O3 -7°; N1-C2-C4-N5 -15°; C8-C9-O10-C11 -23°; C9-O10-C11-B12 -147°; O10-C11-B12-O13 7°; hydrogen bond O13-H···O3 1.97 Å; hydrogen bond N21-H···O14 2.13 Å	0.00
2	H22-N1-C2-O3 171°; N1-C2-C4-N5 15°; C8-C9-O10-C11 21°; C9-O10-C11-B12 175°; O10-C11-B12-O13 -4°; hydrogen bond N21-H···O3 2.20 Å	2.89
3	H22-N1-C2-O3 -9°; N1-C2-C4-N5 -29°; C8-C9-O10-C11 -40°; C9-O10-C11-B12 -73°; O10-C11-B12-O13 -20°; hydrogen bond O13-H···O3 1.79 Å; hydrogen bond N21-H···O14 2.14 Å	9.36
4	H22-N1-C2-O3 166°; N1-C2-C4-N5 22°; C8-C9-O10-C11 14°; C9-O10-C11-B12 -179°; O10-C11-B12-O13 -34°; hydrogen bond N21-H···O3 2.24 Å	40.89